Electron affinities of radicals, computed (gas phase, 298.15 K, machine-learned potential, ±0.5 kcal/mol):

radical: anion, electron affinity (kcal/mol)
COC(=O)[CH]CC(C)F: COC(=O)[CH-]CC(C)F, 43.1
COC(=O)[CH]CC(C)N(C)C: COC(=O)[CH-]CC(C)N(C)C, 37.8